**Electron affinities of radicals, computed (gas phase, 298.15 K, machine-learned potential, ±0.02 eV)**

radical	anion	electron affinity (eV)
[O]C(=O)CC1CCC=C1CO	O=C([O-])CC1CCC=C1CO	3.913
O=C(O)[CH]C1CCC=C1CO	O=C(O)[CH-]C1CCC=C1CO	2.270
[C]#Cc1ccnc(F)c1	[C-]#Cc1ccnc(F)c1	3.812
[CH2]C(=O)NC(O)C(=O)OCC=O	[CH2-]C(=O)NC(O)C(=O)OCC=O	2.252
CC(=O)[N]C(O)C(=O)OCC=O	CC(=O)[N-]C(O)C(=O)OCC=O	3.525
CC(=O)N[C](O)C(=O)OCC=O	CC(=O)N[C-](O)C(=O)OCC=O	1.606
CC(=O)NC([O])C(=O)OCC=O	CC(=O)NC([O-])C(=O)OCC=O	3.241
CC(=O)NC(O)C(=O)O[CH]C=O	CC(=O)NC(O)C(=O)O[CH-]C=O	2.744